Calculated positions (Å), relaxed molecules. Atoms in the order of the SMILES, hydrogens last

C=C/C=C(\C(=O)c1ccco1)[Si](C)(C)C:

31
C=C/C=C(\C(=O)c1ccco1)[Si](C)(C)C
C 2.721 -2.535 -1.021
C 1.776 -1.908 -0.308
C 0.759 -1.076 -0.932
C -0.234 -0.410 -0.305
C -0.387 -0.436 1.174
O -1.423 -0.815 1.699
C 0.698 0.077 2.021
C 0.824 0.109 3.379
C 2.081 0.719 3.648
C 2.620 1.015 2.435
O 1.796 0.635 1.434
Si -1.570 0.527 -1.241
C -0.978 0.807 -2.989
C -3.151 -0.458 -1.235
C -1.823 2.158 -0.368
H 3.468 -3.154 -0.546
H 2.760 -2.438 -2.098
H 1.753 -2.026 0.769
H 0.805 -1.036 -2.017
H 0.096 -0.264 4.077
H 2.526 0.915 4.607
H 3.540 1.480 2.135
H -0.028 1.341 -3.009
H -1.710 1.402 -3.538
H -0.851 -0.133 -3.528
H -3.018 -1.409 -1.752
H -3.954 0.089 -1.731
H -3.455 -0.673 -0.210
H -0.902 2.742 -0.349
H -2.143 1.997 0.662
H -2.590 2.754 -0.865

CS[C@@H]1NC(=O)[C@H]1B(O)O:

18
CS[C@@H]1NC(=O)[C@H]1B(O)O
C 0.913 -2.447 -1.902
S 1.376 -0.750 -1.512
C 0.125 -0.402 -0.278
N -1.236 -0.146 -0.764
C -1.285 1.138 -0.307
O -2.155 1.973 -0.259
C 0.145 1.065 0.224
B 0.228 1.398 1.767
O 1.141 0.761 2.545
O -0.615 2.314 2.308
H 0.977 -3.076 -1.016
H -0.090 -2.490 -2.324
H 1.619 -2.808 -2.644
H 0.163 -1.156 0.509
H -1.952 -0.750 -1.131
H 0.824 1.699 -0.348
H 1.092 1.051 3.459
H -1.267 2.629 1.671

CC(C)(C)c1ncccc1-c1ccc(F)cc1:

33
CC(C)(C)c1ncccc1-c1ccc(F)cc1
C -1.870 0.238 -2.598
C -0.799 -0.128 -1.566
C -1.319 -1.334 -0.774
C 0.473 -0.522 -2.325
C -0.493 1.087 -0.678
N -0.865 2.262 -1.203
C -0.650 3.393 -0.534
C -0.056 3.435 0.716
C 0.349 2.230 1.265
C 0.151 1.032 0.577
C 0.654 -0.198 1.248
C 1.891 -0.747 0.912
C 2.380 -1.870 1.571
C 1.618 -2.426 2.581
F 2.080 -3.513 3.220
C 0.399 -1.894 2.963
C -0.073 -0.772 2.294
H -2.091 -0.644 -3.199
H -1.540 1.040 -3.251
H -2.789 0.565 -2.112
H -1.684 -2.082 -1.479
H -0.552 -1.803 -0.165
H -2.149 -1.050 -0.127
H 0.857 0.324 -2.895
H 0.248 -1.331 -3.023
H 1.252 -0.871 -1.650
H -0.975 4.302 -1.024
H 0.090 4.371 1.233
H 0.831 2.200 2.233
H 2.482 -0.289 0.131
H 3.335 -2.305 1.318
H -0.159 -2.352 3.765
H -1.027 -0.346 2.571

CS(=O)(=O)CC(=O)SCC(N)=O:

21
CS(=O)(=O)CC(=O)SCC(N)=O
C -1.825 1.062 1.825
S -0.071 1.078 1.971
O 0.300 1.914 3.069
O 0.400 -0.278 1.908
C 0.480 1.895 0.472
C 0.280 0.969 -0.705
O -0.809 0.773 -1.191
S 1.758 0.162 -1.208
C 1.052 -1.048 -2.334
C 0.415 -2.294 -1.722
N 0.360 -2.391 -0.380
O -0.002 -3.147 -2.481
H -2.100 0.579 0.893
H -2.188 2.085 1.868
H -2.180 0.496 2.683
H 1.528 2.127 0.660
H -0.096 2.809 0.352
H 0.297 -0.558 -2.943
H 1.859 -1.378 -2.983
H 0.639 -1.656 0.248
H -0.097 -3.202 -0.004

Clc1ccc(C2COOC2)cc1:

21
Clc1ccc(C2COOC2)cc1
Cl -0.899 -4.499 0.908
C -0.608 -2.852 0.458
C -0.060 -1.977 1.387
C 0.168 -0.658 1.023
C -0.149 -0.201 -0.259
C 0.080 1.237 -0.639
C -0.561 2.255 0.322
O 0.514 2.758 1.102
O 1.539 2.943 0.087
C 1.557 1.667 -0.537
C -0.695 -1.101 -1.170
C -0.927 -2.427 -0.822
H 0.181 -2.328 2.380
H 0.590 0.028 1.747
H -0.296 1.402 -1.648
H -1.036 3.071 -0.225
H -1.264 1.805 1.020
H 2.127 0.960 0.068
H 2.035 1.808 -1.503
H -0.946 -0.764 -2.168
H -1.352 -3.122 -1.531

C=CN(OC)C(=O)O:

15
C=CN(OC)C(=O)O
C -1.725 0.982 1.174
C -1.439 0.399 0.012
N -0.261 -0.306 -0.237
O 0.609 -0.477 0.820
C 1.657 0.491 0.739
C -0.091 -1.063 -1.365
O -0.876 -1.092 -2.281
O 1.073 -1.735 -1.341
H -1.061 0.918 2.021
H -2.654 1.518 1.275
H -2.085 0.425 -0.852
H 2.250 0.345 1.637
H 2.266 0.313 -0.145
H 1.241 1.498 0.722
H 1.096 -2.215 -2.176

CC(=O)NC(=O)Nc1cccs1:

20
CC(=O)NC(=O)Nc1cccs1
C -1.428 0.303 3.770
C -0.734 0.274 2.436
O 0.374 0.758 2.277
N -1.445 -0.316 1.423
C -1.092 -0.489 0.066
O -1.867 -1.047 -0.683
N 0.116 0.001 -0.271
C 0.660 -0.083 -1.552
C 1.887 0.407 -1.904
C 2.181 0.173 -3.274
C 1.174 -0.483 -3.917
S -0.150 -0.829 -2.878
H -0.717 -0.001 4.533
H -1.725 1.329 3.978
H -2.305 -0.337 3.809
H -2.353 -0.700 1.626
H 0.651 0.440 0.473
H 2.544 0.909 -1.210
H 3.098 0.478 -3.752
H 1.129 -0.786 -4.949

COC[C@@H](Br)C#N:

13
COC[C@@H](Br)C#N
C -0.945 1.862 -0.123
O 0.095 0.923 -0.310
C -0.057 -0.190 0.526
C 1.020 -1.185 0.125
Br 0.988 -2.680 1.367
C 0.828 -1.684 -1.230
N 0.660 -2.078 -2.304
H -0.973 2.217 0.911
H -1.914 1.425 -0.376
H -0.742 2.697 -0.785
H -1.044 -0.650 0.408
H 0.081 0.075 1.579
H 2.003 -0.733 0.213